## Reaction enthalpies from bond strengths (calculated, isolated molecules, 298.15 K, bond dissociation enthalpies in kcal/mol, from a machine-learned potential, ±0.5 kcal/mol)

CC(=O)OCOCC(C)C + ClCl (chlorine) → CCl (chloromethane) + CC(=O)OCOCC(C)Cl
Broken: C-C in CC(=O)OCOCC(C)C 89.2, Cl-Cl in ClCl (chlorine) 57.8
Formed: C-Cl in CCl (chloromethane) 83.6, C-Cl in CC(=O)OCOCC(C)Cl 84.9
ΔH = 147.0 - 168.5 = -21.5 kcal/mol